Computed conformers (isolated molecules, atoms numbered as in the SMILES, hydrogens last, ±0.1 kcal/mol)

Fc1ccc(-c2cc(C3CC3)on2)cc1:

| conformer | shape | relative energy (kcal/mol) |
| --- | --- | --- |
| 1 | C4-C5-C6-C7 172°; C7-C8-C9-C10 -3° | 0.00 |
| 2 | C4-C5-C6-C7 0°; C7-C8-C9-C10 -34° | 0.06 |

c1noc2c1OCNC2:

| conformer | shape | relative energy (kcal/mol) |
| --- | --- | --- |
| 1 | differs in other angles | 0.00 |
| 2 | differs in other angles | 4.26 |

15
c1noc2c1OCNC2 conformer 1, 0.00 kcal/mol
C 1.51 -1.79 0.22
N 2.62 -1.10 0.07
O 2.23 0.22 -0.14
C 0.88 0.28 -0.10
C 0.38 -0.96 0.13
O -0.94 -1.26 0.23
C -1.69 -0.03 0.42
N -1.34 1.03 -0.48
C 0.05 1.49 -0.33
H 1.57 -2.85 0.40
H -2.72 -0.31 0.28
H -1.51 0.31 1.44
H -1.51 0.75 -1.43
H 0.35 2.02 -1.23
H 0.12 2.19 0.51

15
c1noc2c1OCNC2 conformer 2, 4.26 kcal/mol
C 0.49 1.79 -1.53
N -0.73 1.95 -1.98
O -1.53 1.05 -1.28
C -0.75 0.37 -0.42
C 0.53 0.79 -0.53
O 1.58 0.30 0.18
C 1.17 -0.94 0.77
N -0.08 -0.78 1.47
C -1.22 -0.64 0.55
H 1.29 2.40 -1.93
H 1.95 -1.21 1.47
H 1.12 -1.68 -0.05
H -0.22 -1.54 2.13
H -1.50 -1.58 0.05
H -2.09 -0.28 1.11

OCC[C@H]1CC[C@H]2CCO[C@H]2C1:

| conformer | shape | relative energy (kcal/mol) |
| --- | --- | --- |
| 1 | H13-O1-C2-C3 180°; O1-C2-C3-C4 -58°; C2-C3-C4-C5 174°; C3 on C4 equatorial; C8 on C7 axial; O10 on C11 equatorial | 0.00 |
| 2 | H13-O1-C2-C3 -59°; O1-C2-C3-C4 178°; C2-C3-C4-C5 66°; C3 on C4 equatorial; C8 on C7 axial; O10 on C11 equatorial | 0.66 |
| 3 | H13-O1-C2-C3 58°; O1-C2-C3-C4 -176°; C2-C3-C4-C5 174°; C3 on C4 equatorial; C8 on C7 axial; O10 on C11 equatorial | 0.76 |
| 4 | H13-O1-C2-C3 60°; O1-C2-C3-C4 61°; C2-C3-C4-C5 -77°; C3 on C4 equatorial; C8 on C7 axial; O10 on C11 equatorial | 1.53 |
| 5 | H13-O1-C2-C3 60°; O1-C2-C3-C4 178°; C2-C3-C4-C5 -62°; C3 on C4 equatorial; C8 on C7 axial; O10 on C11 equatorial | 1.53 |

OCC[C@H]1CC[C@H]2CCO[C@@H]2C1:

| conformer | shape | relative energy (kcal/mol) |
| --- | --- | --- |
| 1 | H13-O1-C2-C3 178°; O1-C2-C3-C4 -61°; C2-C3-C4-C5 178° | 0.00 |
| 2 | H13-O1-C2-C3 60°; O1-C2-C3-C4 174°; C2-C3-C4-C5 -66°; C3 on C4 axial; C8 on C7 equatorial; O10 on C11 equatorial | 0.33 |
| 3 | H13-O1-C2-C3 178°; O1-C2-C3-C4 58°; C2-C3-C4-C5 65° | 0.53 |
| 4 | H13-O1-C2-C3 62°; O1-C2-C3-C4 60°; C2-C3-C4-C5 70° | 0.58 |
| 5 | H13-O1-C2-C3 -177°; O1-C2-C3-C4 -177°; C2-C3-C4-C5 176° | 0.58 |

OCC[C@H]1CC[C@@H]2CCO[C@@H]2C1:

| conformer | shape | relative energy (kcal/mol) |
| --- | --- | --- |
| 1 | H13-O1-C2-C3 178°; O1-C2-C3-C4 58°; C2-C3-C4-C5 60°; C3 on C4 equatorial; C8 on C7 equatorial; O10 on C11 axial | 0.00 |
| 2 | H13-O1-C2-C3 -59°; O1-C2-C3-C4 178°; C2-C3-C4-C5 65°; C3 on C4 equatorial; C8 on C7 equatorial; O10 on C11 axial | 0.11 |
| 3 | H13-O1-C2-C3 179°; O1-C2-C3-C4 177°; C2-C3-C4-C5 67°; C3 on C4 equatorial; C8 on C7 equatorial; O10 on C11 axial | 0.23 |
| 4 | H13-O1-C2-C3 -60°; O1-C2-C3-C4 -58°; C2-C3-C4-C5 176°; C3 on C4 equatorial; C8 on C7 equatorial; O10 on C11 axial | 0.35 |
| 5 | H13-O1-C2-C3 -179°; O1-C2-C3-C4 -79°; C2-C3-C4-C5 65°; C3 on C4 equatorial; C8 on C7 equatorial; O10 on C11 axial | 0.77 |

C#C[C@H]1C[C@]2(F)CSC[C@]2(C(N)=O)[C@](C#N)(CN)[C@H]1OC:

| conformer | shape | relative energy (kcal/mol) |
| --- | --- | --- |
| 1 | C9-C10-C11-N12 151°; C10-C11-N12-H30 12°; C10-C14-C17-N18 158°; C14-C17-N18-H34 -71°; C14-C19-O20-C21 -172°; C2 on C3 axial; F6 on C5 axial; C7 on C5 equatorial; C9 on C10 axial; C11 on C10 equatorial; C15 on C14 axial; C17 on C14 equatorial; O20 on C19 equatorial; hydrogen bond N18-H···O20 2.20 Å | 0.00 |
| 2 | C9-C10-C11-N12 148°; C10-C11-N12-H30 169°; C10-C14-C17-N18 -79°; C14-C17-N18-H34 64°; C14-C19-O20-C21 -175°; C2 on C3 axial; F6 on C5 axial; C7 on C5 equatorial; C9 on C10 axial; C11 on C10 equatorial; C15 on C14 axial; C17 on C14 equatorial; O20 on C19 equatorial | 1.64 |
| 3 | C9-C10-C11-N12 159°; C10-C11-N12-H30 -3°; C10-C14-C17-N18 -59°; C14-C17-N18-H34 -155°; C14-C19-O20-C21 -137° | 3.11 |
| 4 | C9-C10-C11-N12 151°; C10-C11-N12-H30 170°; C10-C14-C17-N18 -174°; C14-C17-N18-H34 -162°; C14-C19-O20-C21 -138°; C2 on C3 axial; F6 on C5 axial; C7 on C5 equatorial; C9 on C10 axial; C11 on C10 equatorial; C15 on C14 axial; C17 on C14 equatorial; O20 on C19 equatorial | 4.26 |
| 5 | C9-C10-C11-N12 158°; C10-C11-N12-H30 6°; C10-C14-C17-N18 70°; C14-C17-N18-H34 60°; C14-C19-O20-C21 87°; C2 on C3 axial; F6 on C5 axial; C7 on C5 equatorial; C9 on C10 axial; C11 on C10 equatorial; C15 on C14 axial; C17 on C14 equatorial; O20 on C19 equatorial; hydrogen bond N18-H···O13 2.13 Å | 4.41 |